**Bonds broken and formed (computed, isolated molecules, 298.15 K, bond dissociation enthalpies in kJ/mol, ±2 kJ/mol)**

CC(=O)NC1CCC1 + C -> CNC(C)=O + C1CCC1: ΔH 35.8 kJ/mol
  broken: N-C in CC(=O)NC1CCC1 409.8, C-H in C 438.0
  formed: N-C in CNC(C)=O 394.4, C-H in C1CCC1 417.6

CC(C)(C)C1CCC1 + N -> CC(C)(C)N + C1CCC1: ΔH 36.6 kJ/mol
  broken: C-C in CC(C)(C)C1CCC1 364.6, N-H in N 448.6
  formed: C-N in CC(C)(C)N 359.0, C-H in C1CCC1 417.6

CC(C)(C)C1CCC1c1ccc(Cl)cc1 + Cl -> CCl + CC(C)C1CCC1c1ccc(Cl)cc1: ΔH 37.8 kJ/mol
  broken: C-C in CC(C)(C)C1CCC1c1ccc(Cl)cc1 362.5, Cl-H in Cl 431.1
  formed: C-Cl in CCl 349.7, C-H in CC(C)C1CCC1c1ccc(Cl)cc1 406.1

CC(C)C1CCC1C#N + OO -> CC(C)C1CCC1O + N#CO: ΔH -177.9 kJ/mol
  broken: C-C in CC(C)C1CCC1C#N 515.3, O-O in OO 209.5
  formed: C-O in CC(C)C1CCC1O 410.8, C-O in N#CO 491.9

CC(C)C1CCC1CN + N -> CC(C)N + NCC1CCC1: ΔH 44.8 kJ/mol
  broken: C-C in CC(C)C1CCC1CN 374.5, N-H in N 448.6
  formed: C-N in CC(C)N 359.6, C-H in NCC1CCC1 418.7